Heats of reaction, calculated (isolated molecules, 298.15 K, machine-learned potential, ±3 kJ/mol):

reaction,ΔH (kJ/mol),Gibbs energy of reaction (kJ/mol)
N#Cc1cc(CF)on1 + water (O) = NC(=O)c1cc(CF)on1,-100.8,-54.2
N#Cc1cc(CF)on1 + chlorine (ClCl) = N#Cc1cc(C(F)Cl)on1 + hydrogen chloride (Cl),-113.5,-109.8
N#Cc1cc(CF)on1 + chlorine (ClCl) = N#Cc1noc(CF)c1Cl + hydrogen chloride (Cl),-96.1,-93.9
N#Cc1cc(CF)on1 + methane (C) = fluoromethane (CF) + Cc1cc(C#N)no1,-1.8,-6.5
N#Cc1cc(CN)no1 + chlorine (ClCl) = N#Cc1onc(CN)c1Cl + hydrogen chloride (Cl),-99.0,-97.4
N#Cc1cc(CN)no1 + methane (C) = hydrogen cyanide (C#N) + Cc1cc(CN)no1,2.8,-0.4
N#Cc1cc(CN)no1 + water (O) = NCc1cc(C(N)=O)on1,-96.6,-50.1
N#Cc1cc(CN)no1 + nitric acid (O[N+](=O)[O-]) = N#Cc1onc(CN)c1[N+](=O)[O-] + water (O),-84.6,-76.9
N#Cc1cc(CN)on1 + methane (C) = hydrogen cyanide (C#N) + Cc1cc(CN)on1,7.0,3.8
N#Cc1cc(CN)on1 + chlorine (ClCl) = N#Cc1noc(CN)c1Cl + hydrogen chloride (Cl),-98.2,-96.7
N#Cc1cc(CN)on1 + methane (C) = methylamine (CN) + Cc1cc(C#N)no1,12.5,3.9
N#Cc1cc(CN)on1 + nitric acid (O[N+](=O)[O-]) = N#Cc1noc(CN)c1[N+](=O)[O-] + water (O),-87.9,-80.9
N#Cc1cc(O)on1 + water (O) = NC(=O)c1cc(O)on1,-100.3,-54.4
N#Cc1cc(O)on1 + nitric acid (O[N+](=O)[O-]) = N#Cc1noc(O)c1[N+](=O)[O-] + water (O),-104.9,-97.0
N#Cc1cc(O)on1 + chlorine (ClCl) = N#Cc1noc(O)c1Cl + hydrogen chloride (Cl),-92.7,-91.0
N#Cc1cc(O)on1 + methane (C) = hydrogen cyanide (C#N) + Cc1cc(O)on1,3.3,0.7
N#Cc1cc(S)on1 + nitric acid (O[N+](=O)[O-]) = N#Cc1noc(S)c1[N+](=O)[O-] + water (O),-92.4,-82.2
N#Cc1cc(S)on1 + chlorine (ClCl) = N#Cc1noc(S)c1Cl + hydrogen chloride (Cl),-98.6,-94.3
N#Cc1cc(S)on1 + water (O) = NC(=O)c1cc(S)on1,-101.4,-55.3
N#Cc1ccc(-c2ccno2)cc1 + nitric acid (O[N+](=O)[O-]) = N#Cc1ccc(-c2cc([N+](=O)[O-])no2)cc1 + water (O),-87.4,-81.7
N#Cc1ccc(-c2ccno2)cc1 + methane (C) = hydrogen cyanide (C#N) + Cc1ccc(-c2ccno2)cc1,33.0,28.4
N#Cc1ccc(-c2ccno2)cc1 + chlorine (ClCl) = N#Cc1ccc(-c2cc(Cl)no2)cc1 + hydrogen chloride (Cl),-108.7,-106.0
N#Cc1ccc(-c2ccno2)cc1 + water (O) = NC(=O)c1ccc(-c2ccno2)cc1,-75.5,-28.0